# Calculated bond dissociation enthalpy by substituent (isolated molecules, 298.15 K, ±0.02 eV)

| substituent | molecule | product | bond dissociation enthalpy (eV) |
| --- | --- | --- | --- |
| ethyl | CCc1cccc2cc(C(F)(F)F)[nH]c12 | CCc1cc[c]c2cc(C(F)(F)F)[nH]c12 + [H] | 4.928 |
| ethynyl | C#Cc1cccc2cc(C(F)(F)F)[nH]c12 | C#Cc1cc[c]c2cc(C(F)(F)F)[nH]c12 + [H] | 4.930 |
| tert-butyl | CC(C)(C)c1cccc2cc(C(F)(F)F)[nH]c12 | CC(C)(C)c1cc[c]c2cc(C(F)(F)F)[nH]c12 + [H] | 4.930 |
| vinyl | C=Cc1cccc2cc(C(F)(F)F)[nH]c12 | C=Cc1cc[c]c2cc(C(F)(F)F)[nH]c12 + [H] | 4.930 |
| nitro | O=[N+]([O-])c1cccc2cc(C(F)(F)F)[nH]c12 | O=[N+]([O-])c1cc[c]c2cc(C(F)(F)F)[nH]c12 + [H] | 4.940 |
| acetamido | CC(=O)Nc1cccc2cc(C(F)(F)F)[nH]c12 | CC(=O)Nc1cc[c]c2cc(C(F)(F)F)[nH]c12 + [H] | 4.947 |
| amino | Nc1cccc2cc(C(F)(F)F)[nH]c12 | Nc1cc[c]c2cc(C(F)(F)F)[nH]c12 + [H] | 4.954 |
| methyl | Cc1cccc2cc(C(F)(F)F)[nH]c12 | Cc1cc[c]c2cc(C(F)(F)F)[nH]c12 + [H] | 4.955 |

| substituent | molecule | product | bond dissociation enthalpy (eV) |
| --- | --- | --- | --- |
| formyl | C#CCC(=O)CC(=O)C=O | C#CC[C]=O + [CH2]C(=O)C=O | 3.337 |
| H | C#CCC(=O)CC=O | C#CC[C]=O + [CH2]C=O | 3.338 |
| fluoromethyl | C#CCC(=O)CC(=O)CF | C#CC[C]=O + [CH2]C(=O)CF | 3.374 |
| 4-chlorophenyl | C#CCC(=O)CC(=O)c1ccc(Cl)cc1 | C#CC[C]=O + [CH2]C(=O)c1ccc(Cl)cc1 | 3.434 |
| allyl | C#CCC(=O)CC(=O)CC=C | C#CC[C]=O + [CH2]C(=O)CC=C | 3.434 |
| hydroxy | C#CCC(=O)CC(=O)O | C#CC[C]=O + [CH2]C(=O)O | 3.471 |

| substituent | molecule | product | bond dissociation enthalpy (eV) |
| --- | --- | --- | --- |
| mercapto | C=CC[SiH2]S | C=CC[SiH]S + [H] | 3.942 |
| 4-nitrophenyl | C=CC[SiH2]c1ccc([N+](=O)[O-])cc1 | C=CC[SiH]c1ccc([N+](=O)[O-])cc1 + [H] | 3.956 |
| 4-(trifluoromethyl)phenyl | C=CC[SiH2]c1ccc(C(F)(F)F)cc1 | C=CC[SiH]c1ccc(C(F)(F)F)cc1 + [H] | 3.964 |
| 4-methylphenyl | C=CC[SiH2]c1ccc(C)cc1 | C=CC[SiH]c1ccc(C)cc1 + [H] | 3.986 |
| hydroxymethyl | C=CC[SiH2]CO | C=CC[SiH]CO + [H] | 4.006 |
| H | C=CC[SiH3] | C=CC[SiH2] + [H] | 4.020 |
| allyl | C=CC[SiH2]CC=C | C=CC[SiH]CC=C + [H] | 4.035 |
| methyl | C=CC[SiH2]C | C=CC[SiH]C + [H] | 4.037 |